**Calculated geometry and vibrations of NC(=O)[C@H]1COC[C@@H]1/N=C/c1cc([N+](=O)[O-])nnn1, C9H10N6O4 (isolated molecules, Å, at the energy minimum)**

Vibrational wavenumbers, cm⁻¹: 11, 18, 23, 38, 50, 74, 104, 146, 158, 198, 233, 255, 264, 304, 331, 366, 396, 400, 406, 424, 513, 532, 564, 586, 640, 660, 697, 733, 755, 779, 791, 799, 855, 864, 912, 929, 944, 947, 976, 987, 1003, 1017, 1024, 1041, 1092, 1100, 1120, 1132, 1145, 1203, 1225, 1244, 1282, 1290, 1319, 1337, 1343, 1353, 1366, 1374, 1391, 1406, 1430, 1511, 1523, 1569, 1605, 1621, 1643, 1696, 1764, 3031, 3034, 3042, 3082, 3124, 3128, 3132, 3251, 3567, 3718
Zero-point energy: 132.9 kcal/mol
Entropy at 298.15 K (vibrations below 60 cm^-1 counted as 60): 557.1 J/(mol K)
Rotational constants (GHz): 0.817, 0.151, 0.141

29
NC(=O)[C@H]1COC[C@@H]1/N=C/c1cc([N+](=O)[O-])nnn1 C9H10N6O4
N 2.786 -2.888 2.735
H -2.007 -0.276 -0.755
H -2.396 1.715 -2.608
H 0.844 2.245 -0.751
C -3.246 1.271 -0.036
O -3.978 0.497 0.551
O -1.012 2.751 -1.523
H -0.171 3.314 0.249
O 4.377 -4.682 -0.404
C -1.937 0.803 -0.653
H -0.804 0.924 -2.488
C 2.114 -2.025 0.223
C -1.557 1.506 -1.950
H 0.201 -0.055 2.314
H 1.855 -1.687 -0.767
H -2.881 3.203 -0.652
N -3.505 2.597 -0.148
C 0.586 -0.378 1.345
H -4.361 2.946 0.242
N 3.656 -3.743 -0.656
O 3.399 -3.298 -1.767
N 1.913 -1.907 2.595
N 0.234 0.122 0.232
H -1.088 1.388 1.285
N 3.335 -3.468 1.682
C -0.752 1.186 0.264
C -0.174 2.450 -0.412
C 1.572 -1.473 1.376
C 2.999 -3.040 0.478